Geometry (computed, isolated molecules, Å, at the energy minimum):

29
C9H14N4O2
C -0.681 -1.507 -0.328
H 1.538 0.967 1.740
H -1.183 -3.557 -0.581
O 3.585 -1.758 0.545
H 0.514 2.372 2.071
H -0.516 3.604 0.175
H -4.289 -0.032 -1.100
H 1.158 3.873 -0.361
H 2.140 2.589 1.393
H -3.740 1.572 -1.071
C -0.332 -2.972 -0.238
C -2.287 0.207 -0.813
C 1.703 -0.728 0.034
H -2.723 -1.906 -0.836
H 0.515 -3.182 -0.898
C 1.257 1.952 1.382
H 0.811 -3.014 1.288
H 2.381 0.040 -0.330
N 0.731 1.888 0.021
N -1.409 1.181 -0.577
N -3.528 0.606 -1.250
C 0.303 3.202 -0.430
C -1.973 -1.147 -0.662
H -0.031 3.150 -1.461
N 2.182 -1.782 0.581
C -0.168 0.843 -0.227
H 3.823 -2.580 0.979
C 0.275 -0.493 -0.129
O -0.056 -3.390 1.083
SMILES: CN(C)c1nc(N)cc(CO)c1/C=N/O

28
C13H12ClNO
H -0.441 2.215 2.135
H -1.354 -0.104 -1.661
C -0.275 -0.149 -1.686
H 3.578 -0.416 -1.665
H -1.951 0.539 1.796
H -3.139 -1.291 3.114
Cl -3.052 -2.179 0.954
H -1.726 -2.340 2.895
H -1.793 2.974 0.378
N 2.953 -2.717 -4.195
C -0.131 -0.416 2.309
C 2.415 -2.000 -3.462
C -2.302 -1.527 2.464
C -0.227 1.589 0.097
H -0.216 -1.635 -3.235
O 0.787 0.547 2.071
C -1.457 -0.346 2.168
C 1.857 0.526 -0.793
C -1.277 2.312 -0.305
H 0.352 -1.320 2.657
C 1.751 -1.106 -2.558
C 0.318 1.758 1.495
H 1.192 2.407 1.489
C 2.501 -0.335 -1.668
C 0.464 0.646 -0.806
H -1.630 2.275 -1.325
H 2.444 1.111 -0.101
C 0.359 -1.017 -2.561
SMILES: C=C(CO/C=C/CCl)c1ccc(C#N)cc1